Conformers, calculated (gas phase, atoms numbered as in the SMILES, hydrogens last, ±0.4 kJ/mol):

CP(C)[C@@H]1NC(=O)[C@H]1C(C)(C)C

conformer  shape                                ΔE (kJ/mol)
1          C1-P2-C4-N5 -59°; C6-C8-C9-C10 165°  0.0
2          C1-P2-C4-N5 -76°; C6-C8-C9-C10 167°  2.2
3          C1-P2-C4-N5 65°; C6-C8-C9-C10 166°   3.1

CP(C)[C@@H]1NC(=O)[C@@H]1C1CC1

conformer  shape                                ΔE (kJ/mol)
1          C1-P2-C4-N5 -76°; C6-C8-C9-C10 -27°  0.0
2          C1-P2-C4-N5 -61°; C6-C8-C9-C10 178°  4.0
3          C1-P2-C4-N5 174°; C6-C8-C9-C10 53°   11.3
4          C1-P2-C4-N5 -70°; C6-C8-C9-C10 -93°  22.8

CP(C)[C@@H]1NC(=O)[C@@H]1CC#N

conformer  shape                                  ΔE (kJ/mol)
1          C1-P2-C4-N5 -162°; C6-C8-C9-C10 -175°  0.0
2          C1-P2-C4-N5 -74°; C6-C8-C9-C10 178°    9.9
3          C1-P2-C4-N5 -97°; C6-C8-C9-C10 -44°    13.2
4          C1-P2-C4-N5 -169°; C6-C8-C9-C10 79°    13.5
5          C1-P2-C4-N5 -69°; C6-C8-C9-C10 85°     15.0

CP(C)[C@@H]1NC(=O)[C@@H]1CCl

conformer  shape                                   ΔE (kJ/mol)
1          C1-P2-C4-N5 -160°; C6-C8-C9-Cl10 -177°  0.0
2          C1-P2-C4-N5 45°; C6-C8-C9-Cl10 -170°    8.2
3          C1-P2-C4-N5 -169°; C6-C8-C9-Cl10 79°    12.5
4          C1-P2-C4-N5 -97°; C6-C8-C9-Cl10 -44°    13.8
5          C1-P2-C4-N5 33°; C6-C8-C9-Cl10 82°      14.0

CP(C)[C@@H]1NC(=O)[C@H]1CCl

conformer  shape                                 ΔE (kJ/mol)
1          C1-P2-C4-N5 170°; C6-C8-C9-Cl10 171°  0.0
2          C1-P2-C4-N5 -60°; C6-C8-C9-Cl10 52°   0.5
3          C1-P2-C4-N5 -77°; C6-C8-C9-Cl10 53°   3.5
4          C1-P2-C4-N5 167°; C6-C8-C9-Cl10 52°   4.2

CP(C)[C@@H]1NC(=O)[C@H]1O

conformer  shape                                ΔE (kJ/mol)
1          C1-P2-C4-N5 -59°; C6-C8-O9-H19 -58°  0.0
2          C1-P2-C4-N5 -78°; C6-C8-O9-H19 -56°  0.7
3          C1-P2-C4-N5 167°; C6-C8-O9-H19 -58°  1.0